Computed conformers (gas phase, atoms numbered as in the SMILES, hydrogens last, from a machine-learned potential, ±0.004 eV):

O=S(=O)(Nc1cc[nH]n1)c1ccccc1S(=O)(=O)N[C@@H]1CCO1

conformer,shape,energy above the lowest (eV)
1,O1-S2-N4-C5 180°; S2-N4-C5-C6 -58°; O1-S2-C10-C11 -138°; C14-C15-S16-O17 -135°; C15-S16-N19-C20 -69°; hydrogen bond N4-H···O17 1.97 Å; hydrogen bond N19-H···O1 1.93 Å,0.000
2,O1-S2-N4-C5 51°; S2-N4-C5-C6 -54°; O1-S2-C10-C11 -7°; C14-C15-S16-O17 -135°; C15-S16-N19-C20 -68°; hydrogen bond N4-H···O17 1.98 Å; hydrogen bond N19-H···O3 1.93 Å,0.001
3,O1-S2-N4-C5 -180°; S2-N4-C5-C6 57°; O1-S2-C10-C11 137°; C14-C15-S16-O17 5°; C15-S16-N19-C20 63°; hydrogen bond N4-H···O18 1.96 Å; hydrogen bond N19-H···O1 1.98 Å,0.110
4,O1-S2-N4-C5 93°; S2-N4-C5-C6 53°; O1-S2-C10-C11 -135°; C14-C15-S16-O17 -6°; C15-S16-N19-C20 -69°; hydrogen bond N4-H···O18 1.95 Å; hydrogen bond N19-H···O1 1.93 Å,0.175
5,O1-S2-N4-C5 41°; S2-N4-C5-C6 -50°; O1-S2-C10-C11 7°; C14-C15-S16-O17 5°; C15-S16-N19-C20 76°; hydrogen bond N4-H···O18 1.94 Å; hydrogen bond N19-H···O3 1.92 Å,0.217

CC(C)[C@@H]1[C@@H]2OC[C@@H](C)CS[C@@]12C#Cc1ccccc1

conformer,shape,energy above the lowest (eV)
1,C1-C2-C4-C5 -85°,0.000
2,C1-C2-C4-C5 153°,0.103
3,C1-C2-C4-C5 -9°,0.144
4,C1-C2-C4-C5 142°,0.164
5,C1-C2-C4-C5 142°,0.175

CC(C)[C@@H]1[C@@H]2OC[C@@H](C)CS[C@]12C#Cc1ccccc1

conformer,shape,energy above the lowest (eV)
1,C1-C2-C4-C5 153°,0.000
2,C1-C2-C4-C5 -84°,0.001
3,C1-C2-C4-C5 13°,0.231
4,C1-C2-C4-C5 -80°,0.232
5,C1-C2-C4-C5 157°,0.270